**Conformers (computed, gas phase, atoms numbered as in the SMILES, hydrogens last, from a machine-learned potential, ±0.1 kcal/mol)**

**CC(=O)c1cc(C/C(O)=C\NO)c(OC(F)(F)F)nc1F**

conformer: shape, ΔE (kcal/mol)
1: C1-C2-C4-C5 -177°; C5-C6-C7-C8 89°; C6-C7-C8-O9 -71°; C7-C8-O9-H28 176°; C8-C10-N11-O12 110°, 0.00
2: C1-C2-C4-C5 179°; C5-C6-C7-C8 -6°; C6-C7-C8-O9 -79°; C7-C8-O9-H28 176°; C8-C10-N11-O12 113°, 1.13
3: C1-C2-C4-C5 178°; C5-C6-C7-C8 -91°; C6-C7-C8-O9 73°; C7-C8-O9-H28 -173°; C8-C10-N11-O12 -36°, 2.15

**C=C(COC)CO/C=C\N**

1: C1-C2-C3-O4 127°; C2-C3-O4-C5 172°; C1-C2-C6-O7 132°; C2-C6-O7-C8 -61°; C6-O7-C8-C9 144°, 0.00
2: C1-C2-C3-O4 -121°; C2-C3-O4-C5 68°; C1-C2-C6-O7 6°; C2-C6-O7-C8 77°; C6-O7-C8-C9 -148°, 0.30
3: C1-C2-C3-O4 16°; C2-C3-O4-C5 80°; C1-C2-C6-O7 -125°; C2-C6-O7-C8 61°; C6-O7-C8-C9 -143°, 0.55
4: C1-C2-C3-O4 -124°; C2-C3-O4-C5 -173°; C1-C2-C6-O7 -123°; C2-C6-O7-C8 -169°; C6-O7-C8-C9 -149°, 0.96
5: C1-C2-C3-O4 -126°; C2-C3-O4-C5 -177°; C1-C2-C6-O7 -6°; C2-C6-O7-C8 -77°; C6-O7-C8-C9 -175°, 1.12

**CCC/C=C\c1ccc(N)cc1**

1: C1-C2-C3-C4 -178°; C2-C3-C4-C5 -107°; C4-C5-C6-C7 39°; C8-C9-N10-H24 -27°, 0.00
2: C1-C2-C3-C4 66°; C2-C3-C4-C5 -136°; C4-C5-C6-C7 -37°; C8-C9-N10-H24 -156°, 0.13
3: C1-C2-C3-C4 61°; C2-C3-C4-C5 106°; C4-C5-C6-C7 -36°; C8-C9-N10-H24 -156°, 0.54
4: C1-C2-C3-C4 -62°; C2-C3-C4-C5 -106°; C4-C5-C6-C7 -145°; C8-C9-N10-H24 27°, 0.56
5: C1-C2-C3-C4 67°; C2-C3-C4-C5 -125°; C4-C5-C6-C7 -138°; C8-C9-N10-H24 -28°, 0.60

**CC(=O)Nc1cncc2c1CC2**

1: C1-C2-N4-C5 -178°; C2-N4-C5-C6 178°, 0.00
2: C1-C2-N4-C5 178°; C2-N4-C5-C6 1°, 1.61
3: C1-C2-N4-C5 5°; C2-N4-C5-C6 134°, 2.96
4: C1-C2-N4-C5 0°; C2-N4-C5-C6 0°, 4.29

**CC(=O)c1cc2c(c3ccccc13)CCCC2**

1: C1-C2-C4-C5 20°, 0.00
2: C1-C2-C4-C5 -21°, 0.09
3: C1-C2-C4-C5 -135°, 1.72
4: C1-C2-C4-C5 21°, 3.66

**C=C(CO/C=C/C#CC)C(C)=O**

1: C1-C2-C3-O4 0°; C2-C3-O4-C5 180°; C3-O4-C5-C6 0°; C1-C2-C10-C11 0°, 0.00
2: C1-C2-C3-O4 -4°; C2-C3-O4-C5 -82°; C3-O4-C5-C6 6°; C1-C2-C10-C11 1°, 0.72
3: C1-C2-C3-O4 -5°; C2-C3-O4-C5 -82°; C3-O4-C5-C6 6°; C1-C2-C10-C11 -2°, 0.74
4: C1-C2-C3-O4 -3°; C2-C3-O4-C5 -81°; C3-O4-C5-C6 169°; C1-C2-C10-C11 1°, 1.37
5: C1-C2-C3-O4 1°; C2-C3-O4-C5 -179°; C3-O4-C5-C6 -175°; C1-C2-C10-C11 -1°, 1.73